Calculated conformers of CC(=O)O/C=N/OC(=O)CCF (gas phase, atoms numbered as in the SMILES, hydrogens last, ±0.4 kJ/mol)

{"conformer": "1", "shape": "C1-C2-O4-C5 179°; C2-O4-C5-N6 178°; C5-N6-O7-C8 -180°; N6-O7-C8-O9 180°; O7-C8-C10-C11 -180°", "energy_above_the_lowest_kj_per_mol": 0.00}
{"conformer": "2", "shape": "C1-C2-O4-C5 179°; C2-O4-C5-N6 179°; C5-N6-O7-C8 177°; N6-O7-C8-O9 0°; O7-C8-C10-C11 179°", "energy_above_the_lowest_kj_per_mol": 0.43}
{"conformer": "3", "shape": "C1-C2-O4-C5 -179°; C2-O4-C5-N6 -179°; C5-N6-O7-C8 165°; N6-O7-C8-O9 -5°; O7-C8-C10-C11 143°", "energy_above_the_lowest_kj_per_mol": 0.44}
{"conformer": "4", "shape": "C1-C2-O4-C5 -179°; C2-O4-C5-N6 180°; C5-N6-O7-C8 177°; N6-O7-C8-O9 178°; O7-C8-C10-C11 81°", "energy_above_the_lowest_kj_per_mol": 5.99}